**Computed bond strengths (isolated molecules, 298.15 K, some bonds left out, ±2 kJ/mol)**

**CN(C)COC(=O)C(N)CO**

bond	radicals formed	bond dissociation enthalpy (kJ/mol)
C-C	CN(C)COC(=O)[CH]N + [CH2]O	295.3
C-H	CN(C)COC(=O)[C](N)CO + [H]	343.2
C-N	CN(C)COC(=O)[CH]CO + [NH2]	346.5
C-N	[CH3] + C[N]COC(=O)C(N)CO	349.6
C-N	C[N]C + [CH2]OC(=O)C(N)CO	351.6
C-C	CN(C)CO[C]=O + N[CH]CO	359.1
C-H	CN(C)COC(=O)C(N)[CH]O + [H]	393.5
C-H	[CH2]N(C)COC(=O)C(N)CO + [H]	394.5
C-H	CN(C)[CH]OC(=O)C(N)CO + [H]	401.6
C-O	[CH2]C(N)C(=O)OCN(C)C + [OH]	405.5
C-O	CN(C)C[O] + NC([C]=O)CO	419.3
N-H	CN(C)COC(=O)C([NH])CO + [H]	430.7
O-H	CN(C)COC(=O)C(N)C[O] + [H]	448.2

**COC(=O)Cc1ccnc(O)c1**

bond	radicals formed	bond dissociation enthalpy (kJ/mol)
C-C	CO[C]=O + [CH2]c1ccnc(O)c1	341.4
C-H	COC(=O)[CH]c1ccnc(O)c1 + [H]	361.1
C-O	[CH3] + [O]C(=O)Cc1ccnc(O)c1	368.4
O-H	COC(=O)Cc1ccnc([O])c1 + [H]	405.3
C-C	[CH2]C(=O)OC + Oc1c[c]ccn1	411.5
C-O	C[O] + O=[C]Cc1ccnc(O)c1	419.6
C-H	COC(=O)Cc1c[c]nc(O)c1 + [H]	455.4
C-H	COC(=O)Cc1[c]c(O)ncc1 + [H]	481.6
C-O	COC(=O)Cc1c[c]ncc1 + [OH]	481.9
C-H	COC(=O)Cc1[c]cnc(O)c1 + [H]	482.8

**CCCC#CCC#N**

bond	radicals formed	bond dissociation enthalpy (kJ/mol)
C-C	[CH2]C + [CH2]C#CCC#N	330.0
C-H	CCCC#C[CH]C#N + [H]	347.6
C-H	CC[CH]C#CCC#N + [H]	375.2
C-C	[CH3] + [CH2]CC#CCC#N	380.4
C-H	C[CH]CC#CCC#N + [H]	418.6
C-H	[CH2]CCC#CCC#N + [H]	426.0
C-C	[CH2]C#CCCC + [C]#N	442.5
C-C	[C]#CCCC + [CH2]C#N	477.5
C-C	[CH2]CC + [C]#CCC#N	529.9

**CP(C)c1nccc(C#CC=NO)n1**

bond	radicals formed	bond dissociation enthalpy (kJ/mol)
N-O	CP(C)c1nccc(C#CC=[N])n1 + [OH]	271.0
C-P	[CH3] + C[P]c1nccc(C#CC=NO)n1	303.5
C-P	C[P]C + ON=CC#Cc1ccn[c]n1	346.8
O-H	CP(C)c1nccc(C#CC=N[O])n1 + [H]	351.2
C-H	[CH2]P(C)c1nccc(C#CC=NO)n1 + [H]	409.4
C-H	CP(C)c1n[c]cc(C#CC=NO)n1 + [H]	445.5
C-H	CP(C)c1nc[c]c(C#CC=NO)n1 + [H]	482.0
C-C	[C]#Cc1ccnc(P(C)C)n1 + [CH]=NO	552.8
C-C	CP(C)c1n[c]ccn1 + [C]#CC=NO	556.9

**CC(=O)NN1CCC(C)CC1**

bond	radicals formed	bond dissociation enthalpy (kJ/mol)
N-N	CC([NH])=O + CC1CC[N]CC1	304.3
C-N	C[C]=O + CC1CCN([NH])CC1	318.7
N-H	CC(=O)[N]N1CCC(C)CC1 + [H]	353.3
C-C	[CH3] + CC1CCN(N[C]=O)CC1	366.2
C-C	CC(=O)NN1CC[CH]CC1 + [CH3]	375.8
C-H	CC(=O)NN1[CH]CC(C)CC1 + [H]	392.6
C-H	C[C]1CCN(NC(C)=O)CC1 + [H]	408.4
C-H	[CH2]C(=O)NN1CCC(C)CC1 + [H]	411.1
C-H	CC(=O)NN1C[CH]C(C)CC1 + [H]	420.7
C-H	[CH2]C1CCN(NC(C)=O)CC1 + [H]	426.9

**CS(=O)(=O)c1ccc(S(C)(=O)=O)nc1**

bond	radicals formed	bond dissociation enthalpy (kJ/mol)
C-S	[CH3] + CS(=O)(=O)c1ccc([S](=O)=O)cn1	304.8
C-S	CS(=O)(=O)c1ccc([S](=O)=O)nc1 + [CH3]	308.7
C-S	CS(=O)(=O)c1cc[c]nc1 + C[S](=O)=O	316.6
C-S	C[S](=O)=O + CS(=O)(=O)c1cc[c]cn1	339.5
C-H	[CH2]S(=O)(=O)c1ccc(S(C)(=O)=O)nc1 + [H]	437.2
C-H	[CH2]S(=O)(=O)c1ccc(S(C)(=O)=O)cn1 + [H]	438.8
C-H	CS(=O)(=O)c1[c]nc(S(C)(=O)=O)cc1 + [H]	459.2
C-H	CS(=O)(=O)c1[c]cc(S(C)(=O)=O)nc1 + [H]	477.6
C-H	CS(=O)(=O)c1c[c]c(S(C)(=O)=O)nc1 + [H]	486.9